Computed isomers of C8H11FOSi (isolated molecules, 298.15 K, machine-learned potential, ±0.5 kcal/mol):

isomer: ΔH relative to the lowest isomer listed (kcal/mol)
- Cc1ccc(CO[SiH2]F)cc1: 0.0
- FCO[SiH2]Cc1ccccc1: 41.8
- Cc1ccc([SiH2]OCF)cc1: 41.8
- O[C@H]([SiH3])Cc1ccc(F)cc1: 79.4